Bond strengths, computed (gas phase, 298.15 K, from a machine-learned potential, ±2 kJ/mol)

**CC(=O)c1ccncc1-c1ccccc1**

| bond | radicals formed | bond dissociation enthalpy (kJ/mol) |
| --- | --- | --- |
| C-C | [CH3] (methyl radical) + O=[C]c1ccncc1-c1ccccc1 | 350.7 |
| C-C | C[C]=O (acetyl radical) + [c]1ccncc1-c1ccccc1 | 390.2 |
| C-H | [CH2]C(=O)c1ccncc1-c1ccccc1 + [H] (hydrogen atom) | 396.7 |
| C-H | CC(=O)c1ccn[c]c1-c1ccccc1 + [H] (hydrogen atom) | 447.3 |
| C-H | CC(=O)c1c[c]ncc1-c1ccccc1 + [H] (hydrogen atom) | 450.3 |
| C-H | CC(=O)c1ccncc1-c1c[c]ccc1 + [H] (hydrogen atom) | 472.2 |
| C-H | CC(=O)c1ccncc1-c1[c]cccc1 + [H] (hydrogen atom) | 472.9 |
| C-H | CC(=O)c1ccncc1-c1cc[c]cc1 + [H] (hydrogen atom) | 473.2 |
| C-H | CC(=O)c1[c]cncc1-c1ccccc1 + [H] (hydrogen atom) | 476.1 |
| C-C | CC(=O)c1[c]cncc1 + [c]1ccccc1 (phenyl radical) | 480.8 |

**CC(=O)c1ccncc1C**

| bond | radicals formed | bond dissociation enthalpy (kJ/mol) |
| --- | --- | --- |
| C-C | [CH3] (methyl radical) + Cc1cnccc1[C]=O | 351.9 |
| C-H | [CH2]c1cnccc1C(C)=O + [H] (hydrogen atom) | 375.0 |
| C-C | C[C]=O (acetyl radical) + Cc1[c]ccnc1 | 394.1 |
| C-H | [CH2]C(=O)c1ccncc1C + [H] (hydrogen atom) | 401.5 |
| C-C | CC(=O)c1[c]cncc1 + [CH3] (methyl radical) | 425.6 |
| C-H | CC(=O)c1ccn[c]c1C + [H] (hydrogen atom) | 449.7 |
| C-H | CC(=O)c1c[c]ncc1C + [H] (hydrogen atom) | 451.4 |
| C-H | CC(=O)c1[c]cncc1C + [H] (hydrogen atom) | 466.9 |